Geometry and vibrations of OB(O)OCC(F)(F)F, C2H4BF3O3 (computed, gas phase, Å, at the energy minimum):

Frequencies (harmonic, cm-1): 37, 59, 79, 232, 242, 338, 371, 451, 486, 518, 538, 544, 575, 664, 680, 849, 857, 995, 1014, 1027, 1169, 1208, 1226, 1312, 1343, 1445, 1459, 1471, 1514, 3084, 3146, 3886, 3892
Zero-point energy: 2.276 eV
Entropy at 298.15 K (vibrations below 60 cm^-1 counted as 60): 393.5 J/(mol K)
Rotational constants (GHz): 3.316, 0.917, 0.855

13
OB(O)OCC(F)(F)F
H -2.80 -0.87 -0.06
H -1.64 1.55 1.95
O -2.12 0.88 1.47
F 1.25 -1.56 0.57
H 1.15 1.07 -1.36
H 0.10 -0.37 -1.46
O -1.91 -0.63 -0.33
C 0.67 0.27 -0.79
C 1.76 -0.57 -0.16
F 2.52 -1.11 -1.12
B -1.39 0.35 0.45
F 2.55 0.15 0.63
O -0.13 0.83 0.21